## Conformers (calculated, isolated molecules, atoms numbered as in the SMILES, hydrogens last, machine-learned potential, ±0.4 kJ/mol)

### Nc1ccc(/N=C\C=C/CCl)cc1

conformer  shape                                                                       ΔE (kJ/mol)
1          H14-N1-C2-C3 27°; C4-C5-N6-C7 54°; N6-C7-C8-C9 -171°; C8-C9-C10-Cl11 -116°  0.0
2          H14-N1-C2-C3 28°; C4-C5-N6-C7 92°; N6-C7-C8-C9 -178°; C8-C9-C10-Cl11 -116°  3.0

### Nc1ccc(/N=C\C=C\CCl)cc1

conformer  shape                                                                        ΔE (kJ/mol)
1          H14-N1-C2-C3 155°; C4-C5-N6-C7 57°; N6-C7-C8-C9 -177°; C8-C9-C10-Cl11 -117°  0.0
2          H14-N1-C2-C3 155°; C4-C5-N6-C7 94°; N6-C7-C8-C9 -178°; C8-C9-C10-Cl11 120°   2.2
3          H14-N1-C2-C3 28°; C4-C5-N6-C7 -127°; N6-C7-C8-C9 -177°; C8-C9-C10-Cl11 -1°   2.6
4          H14-N1-C2-C3 -156°; C4-C5-N6-C7 94°; N6-C7-C8-C9 -179°; C8-C9-C10-Cl11 119°  3.0
5          H14-N1-C2-C3 -155°; C4-C5-N6-C7 -120°; N6-C7-C8-C9 33°; C8-C9-C10-Cl11 1°    16.9

### Nc1ccc(/N=C/C=C\Cc2ccccc2)cc1

conformer  shape                                                                                             ΔE (kJ/mol)
1          H19-N1-C2-C3 155°; C4-C5-N6-C7 145°; N6-C7-C8-C9 179°; C8-C9-C10-C11 115°; C9-C10-C11-C12 122°    0.0
2          H19-N1-C2-C3 -155°; C4-C5-N6-C7 147°; N6-C7-C8-C9 -178°; C8-C9-C10-C11 110°; C9-C10-C11-C12 -53°  0.1
3          H19-N1-C2-C3 156°; C4-C5-N6-C7 -148°; N6-C7-C8-C9 -180°; C8-C9-C10-C11 110°; C9-C10-C11-C12 107°  0.9
4          H19-N1-C2-C3 154°; C4-C5-N6-C7 37°; N6-C7-C8-C9 172°; C8-C9-C10-C11 -50°; C9-C10-C11-C12 -41°     1.5
5          H19-N1-C2-C3 -156°; C4-C5-N6-C7 147°; N6-C7-C8-C9 -170°; C8-C9-C10-C11 51°; C9-C10-C11-C12 37°    1.8

### Nc1ccc(/N=C\C=C/Cc2ccccc2)cc1

conformer  shape                                                                                            ΔE (kJ/mol)
1          H19-N1-C2-C3 155°; C4-C5-N6-C7 131°; N6-C7-C8-C9 174°; C8-C9-C10-C11 115°; C9-C10-C11-C12 -57°   0.0
2          H19-N1-C2-C3 27°; C4-C5-N6-C7 132°; N6-C7-C8-C9 172°; C8-C9-C10-C11 120°; C9-C10-C11-C12 -63°    0.2
3          H19-N1-C2-C3 -157°; C4-C5-N6-C7 55°; N6-C7-C8-C9 -170°; C8-C9-C10-C11 111°; C9-C10-C11-C12 113°  0.5
4          H19-N1-C2-C3 26°; C4-C5-N6-C7 92°; N6-C7-C8-C9 -179°; C8-C9-C10-C11 117°; C9-C10-C11-C12 104°    2.7

### Nc1ccc(/N=C\C=C\Cc2ccccc2)cc1

conformer  shape                                                                                             ΔE (kJ/mol)
1          H19-N1-C2-C3 -155°; C4-C5-N6-C7 59°; N6-C7-C8-C9 -178°; C8-C9-C10-C11 -3°; C9-C10-C11-C12 -87°    0.0
2          H19-N1-C2-C3 28°; C4-C5-N6-C7 127°; N6-C7-C8-C9 178°; C8-C9-C10-C11 118°; C9-C10-C11-C12 116°     1.7
3          H19-N1-C2-C3 155°; C4-C5-N6-C7 64°; N6-C7-C8-C9 178°; C8-C9-C10-C11 115°; C9-C10-C11-C12 123°     2.1
4          H19-N1-C2-C3 -155°; C4-C5-N6-C7 125°; N6-C7-C8-C9 179°; C8-C9-C10-C11 121°; C9-C10-C11-C12 -55°   2.4
5          H19-N1-C2-C3 -28°; C4-C5-N6-C7 -91°; N6-C7-C8-C9 -180°; C8-C9-C10-C11 -119°; C9-C10-C11-C12 -96°  3.7

### Nc1ccc(/N=C/C=C\F)cc1

conformer  shape                                                 ΔE (kJ/mol)
1          H13-N1-C2-C3 155°; C4-C5-N6-C7 35°; N6-C7-C8-C9 179°  0.0
2          H13-N1-C2-C3 154°; C4-C5-N6-C7 38°; N6-C7-C8-C9 6°    18.4